## Geometry (calculated, isolated molecules, Å, at the energy minimum)

38
C13H21N3O
H 1.1525 -3.0153 -0.4922
H 2.0890 -1.3369 1.8788
C 1.5594 -0.3847 -1.2192
H -1.6999 2.6224 0.1258
H -4.2702 -1.2674 0.8766
H -0.9429 -2.3292 0.5311
H 0.7698 -0.8586 -1.8093
H -3.1938 -2.6591 0.9936
H 1.6759 0.7957 0.5708
H -3.3221 1.0284 0.7340
H -2.6554 0.5053 -0.8063
H 1.5129 4.3814 -3.0452
C 0.2695 -0.7430 0.9266
O 1.4972 4.2065 -2.1010
C -0.1020 1.3511 -0.5201
H -0.9730 1.7303 1.4393
H 2.6474 -3.2319 0.4030
C 0.8993 0.2879 -0.0158
N -0.9331 -1.3357 0.3350
C 0.6433 2.6221 -0.8124
H 2.0214 0.3753 -1.8530
H -0.4981 1.0164 -1.4809
H -3.3990 -1.8315 -0.5559
H -0.0061 -0.2306 1.8574
C 1.9199 -2.4863 0.0797
C 1.2956 -1.8134 1.2965
N 1.6002 3.8987 1.2402
C -2.1729 -0.7562 0.8476
H 3.0086 -1.9076 -1.6978
C 1.1909 3.3607 0.3002
H -2.1113 -0.6434 1.9429
C -2.4259 0.6245 0.2569
H 3.4009 -0.9689 -0.2664
C 2.5775 -1.4406 -0.8115
C -1.2972 1.6446 0.3993
C -3.3289 -1.6848 0.5219
N 0.7792 3.0212 -2.0230
H 0.8215 -2.5476 1.9527
SMILES: C[C@@H]1CC[C@@H](/C(C#N)=N/O)[C@@H]2CCCC[C@@H]2N1

38
C13H21N3O
H -1.3099 -1.1735 -0.7508
H 1.9283 0.1145 3.8591
C -0.2524 -0.9235 -3.2129
H -2.3952 0.8205 -0.2961
C -1.5620 0.2089 1.5501
H 1.4914 0.6902 1.4630
C -0.6777 -0.2791 -0.8140
N -1.5606 3.1957 0.3586
C -0.3699 0.3530 2.4878
C 1.8449 -0.6450 3.0827
H 1.4069 -2.2867 -3.4605
H -1.8207 -0.8467 1.4676
H -0.9806 -1.7387 -3.1645
H -2.4140 0.7204 1.9973
N 1.5908 2.7277 -0.5260
C -1.3848 0.7275 0.1114
O -2.8693 2.8696 0.6768
H -0.6093 -0.2032 3.3978
H -3.2672 3.7336 0.8113
C 0.7277 -0.7532 -0.4243
C 0.4952 2.4820 -0.2434
H -0.2524 1.3978 2.7891
C -0.6904 0.1913 -2.2704
N 0.7897 -1.2242 0.9599
H 2.1406 -2.2287 -1.0818
C -0.8647 2.1452 0.0919
H -0.0178 1.0457 -2.3916
H -0.2416 -0.5656 -4.2430
H 2.8499 -0.8886 2.7370
C 0.9731 -0.1508 1.9412
H 1.8656 -0.6651 -2.9694
C 1.1400 -1.8858 -1.3584
H 0.4567 -2.7273 -1.2073
H 1.4010 -1.5374 3.5268
H 1.4354 0.0737 -0.5772
H 1.5750 -1.8589 1.0330
C 1.1213 -1.4522 -2.8191
H -1.6934 0.5369 -2.5315
SMILES: C[C@@H]1CC[C@@H](/C(C#N)=N\O)[C@H]2CCCC[C@@H]2N1

38
C13H21N3O
H 0.7429 2.4751 -2.6304
H 3.4492 2.3185 3.5339
H 1.8774 -0.3396 -0.5612
C 0.8008 -0.1714 1.2695
C 3.2839 -0.5339 1.5151
H -1.0086 0.7668 -2.9218
H -3.8227 -1.5909 1.5238
N 2.2228 1.3025 2.5883
C -0.0474 -1.0353 -0.9908
C 0.0366 0.4726 -3.0277
H 1.9682 1.2301 -2.4562
N -1.4626 -0.7862 -0.7500
H 1.3068 2.0726 -0.2280
C -1.7686 0.2153 1.4721
H -1.9888 -1.3696 -1.3887
H -2.4071 0.1123 2.3512
H -3.9809 -0.5628 0.0945
H -0.1862 1.6338 1.8667
C 0.9151 1.4609 -2.2675
O 3.5304 1.5313 2.9899
H -3.5772 -2.2762 -0.0826
H 0.7252 -1.2415 1.4923
H -0.4428 -1.6395 -3.0209
C 0.6497 1.3856 -0.7667
C -0.3487 0.5612 1.9578
H 1.2407 -1.2804 -2.6816
H -0.3792 1.6899 -0.5671
H -2.1744 1.0422 0.8871
H 0.2750 0.4969 -4.0920
H -0.2684 0.3447 3.0236
N 4.1685 -1.2173 1.2135
H -1.4087 -1.8796 1.0661
C -3.4204 -1.3894 0.5327
C 0.2174 -0.9459 -2.4935
C 0.8644 -0.0394 -0.2661
C -1.9445 -1.0324 0.6094
H 0.2363 -2.0428 -0.6428
C 2.1255 0.2617 1.8478
SMILES: C[C@@H]1CC[C@H](/C(C#N)=N/O)[C@@H]2CCCC[C@@H]2N1